# Bond strengths of Nc1oc(CO)cc1O (computed, isolated molecules, 298.15 K, from a machine-learned potential, ±2 kJ/mol)

bond,radicals formed,bond dissociation enthalpy (kJ/mol)
C-N,[NH2] (amino radical) + OCc1cc(O)[c]o1,476.6
C-C,Nc1o[c]cc1O + [CH2]O,446.8
C-O,[CH2]c1cc(O)c(N)o1 + [OH] (hydroxyl radical),319.1
C-O,Nc1[c]cc(CO)o1 + [OH] (hydroxyl radical),483.8
N-H,[NH]c1oc(CO)cc1O + [H] (hydrogen atom),305.0
C-H,Nc1oc([CH]O)cc1O + [H] (hydrogen atom),345.4
O-H,Nc1oc(C[O])cc1O + [H] (hydrogen atom),445.2
C-H,Nc1oc(CO)[c]c1O + [H] (hydrogen atom),505.0
O-H,Nc1oc(CO)cc1[O] + [H] (hydrogen atom),303.3